**Enthalpies of homolysis, calculated (gas phase, 298.15 K, ±0.6 kcal/mol)**

**c1ccc(Cc2cscc2-c2ccccc2)cc1**

bond: radicals formed; enthalpy of homolysis (kcal/mol)
C-C: [c]1ccccc1 + [CH2]c1cscc1-c1ccccc1; 92.0
C-C: [CH2]c1ccccc1 + [c]1cscc1-c1ccccc1; 93.7
C-C: [c]1cscc1Cc1ccccc1 + [c]1ccccc1; 120.8
C-H: [c]1ccc(Cc2cscc2-c2ccccc2)cc1 + [H]; 112.8
C-H: [c]1cccc(Cc2cscc2-c2ccccc2)c1 + [H]; 112.4
C-H: [c]1ccccc1Cc1cscc1-c1ccccc1 + [H]; 112.9
C-H: [CH](c1ccccc1)c1cscc1-c1ccccc1 + [H]; 83.8
C-H: [c]1scc(-c2ccccc2)c1Cc1ccccc1 + [H]; 117.5
C-H: [c]1scc(Cc2ccccc2)c1-c1ccccc1 + [H]; 117.9
C-H: [c]1ccccc1-c1cscc1Cc1ccccc1 + [H]; 112.4
C-H: [c]1cccc(-c2cscc2Cc2ccccc2)c1 + [H]; 112.6
C-H: [c]1ccc(-c2cscc2Cc2ccccc2)cc1 + [H]; 112.8

**c1ccc(Cc2cscc2C2CC2)cc1**

C-C: [c]1ccccc1 + [CH2]c1cscc1C1CC1; 91.8
C-C: [CH2]c1ccccc1 + [c]1cscc1C1CC1; 94.1
C-C: [c]1cscc1Cc1ccccc1 + [CH]1CC1; 115.9
C-H: [c]1ccc(Cc2cscc2C2CC2)cc1 + [H]; 112.9
C-H: [c]1cccc(Cc2cscc2C2CC2)c1 + [H]; 112.4
C-H: [c]1ccccc1Cc1cscc1C1CC1 + [H]; 112.5
C-H: [CH](c1ccccc1)c1cscc1C1CC1 + [H]; 83.0
C-H: [c]1scc(C2CC2)c1Cc1ccccc1 + [H]; 117.4
C-H: [c]1scc(Cc2ccccc2)c1C1CC1 + [H]; 117.4
C-H: c1ccc(Cc2cscc2[C]2CC2)cc1 + [H]; 97.7
C-H: [CH]1CC1c1cscc1Cc1ccccc1 + [H]; 108.9

**c1scc(C2CC2)c1C1CC1**

C-C: [c]1cscc1C1CC1 + [CH]1CC1; 114.6
C-H: [c]1scc(C2CC2)c1C1CC1 + [H]; 117.3
C-H: c1scc(C2CC2)c1[C]1CC1 + [H]; 97.8
C-H: [CH]1CC1c1cscc1C1CC1 + [H]; 108.7

**C#Cc1c(Br)cccc1C(C)=O**

C-C: [C]#C + CC(=O)c1[c]c(Br)ccc1; 135.4
C-Br: C#Cc1[c]cccc1C(C)=O + [Br]; 81.4
C-C: C#Cc1[c]cccc1Br + C[C]=O; 95.1
C-C: C#Cc1c(Br)cccc1[C]=O + [CH3]; 83.6
C-H: [C]#Cc1c(Br)cccc1C(C)=O + [H]; 131.5
C-H: C#Cc1c(Br)[c]ccc1C(C)=O + [H]; 114.0
C-H: C#Cc1c(Br)c[c]cc1C(C)=O + [H]; 113.1
C-H: C#Cc1c(C(C)=O)[c]ccc1Br + [H]; 115.2
C-H: C#Cc1c(Br)cccc1C([CH2])=O + [H]; 95.0